One bond to hydrogen stretched or pressed: calculated positions (Å) and forces (eV/Å, ±0.009); atoms in the order of the SMILES, hydrogens last

molecule                       bond     relaxed length (Å)  length (Å)  force on H, away from its neighbour (eV/Å)  energy above the relaxed shape (eV)
CN(C)/C=C\[C@H]1C[C@H]1C1CCC1  C11–H29  1.087               1.304       -3.913                                      0.522

CN(C)/C=C\[C@H]1C[C@H]1C1CCC1:

{"atoms": ["C", "N", "C", "C", "C", "C", "C", "C", "C", "C", "C", "C", "H", "H", "H", "H", "H", "H", "H", "H", "H", "H", "H", "H", "H", "H", "H", "H", "H", "H", "H"],
 "positions": [[-1.279, 0.7, 1.922], [-0.199, 0.158, 2.734], [-0.687, -0.275, 4.03], [0.584, -0.82, 2.093], [1.303, -0.626, 0.978], [1.457, 0.676, 0.299], [2.422, 0.822, -0.846], [0.947, 0.899, -1.116], [0.253, -0.201, -1.853], [-1.28, -0.356, -1.707], [-1.331, -0.754, -3.198], [0.038, -0.063, -3.378], [-2.056, -0.052, 1.727], [-0.898, 1.051, 0.969], [-1.734, 1.538, 2.447], [-1.43, -1.081, 3.948], [-1.154, 0.567, 4.54], [0.143, -0.625, 4.639], [0.609, -1.793, 2.574], [1.838, -1.48, 0.582], [1.365, 1.529, 0.96], [3.009, 1.727, -0.905], [2.932, -0.075, -1.171], [0.55, 1.889, -1.311], [0.732, -1.158, -1.637], [-1.748, 0.617, -1.545], [-1.651, -1.058, -0.965], [-1.246, -1.833, -3.318], [-2.334, -0.326, -3.913], [0.768, -0.517, -4.045], [-0.088, 0.987, -3.648]],
 "forces": [[-0.023, 0.006, 0.017], [0.027, -0.026, -0.006], [-0.019, 0.01, 0.004], [-0.028, 0.022, 0.027], [0.02, 0.011, -0.019], [-0.021, -0.01, -0.004], [0.018, 0.038, -0.001], [0.006, 0.004, 0.009], [-0.049, -0.082, -0.028], [-0.112, 0.108, -0.05], [-2.577, 1.233, -1.819], [-0.086, 0.095, -0.106], [-0.009, -0.002, -0.001], [0.009, 0.003, -0.017], [0.006, 0.0, -0.002], [0.001, -0.005, 0.003], [0.008, -0.006, -0.007], [0.009, 0.0, 0.002], [0.003, -0.009, 0.0], [0.004, 0.0, -0.003], [-0.003, -0.003, -0.004], [-0.012, -0.024, -0.005], [-0.001, -0.009, 0.002], [-0.005, 0.004, -0.007], [0.002, 0.007, 0.004], [0.023, -0.021, 0.007], [-0.028, -0.024, 0.001], [-0.158, 0.055, -0.121], [2.997, -1.348, 2.126], [-0.019, -0.015, -0.008], [0.016, -0.013, 0.009]]}